Bond strengths (computed, gas phase, 298.15 K, ±0.02 eV)

O=Cc1ccc2cc([N+](=O)[O-])oc2c1

bond	radicals formed	bond dissociation enthalpy (eV)
C-C	[CH]=O (formyl radical) + O=[N+]([O-])c1cc2cc[c]cc2o1	4.290
C-H	O=[C]c1ccc2cc([N+](=O)[O-])oc2c1 + [H] (hydrogen atom)	3.961
C-H	O=Cc1[c]cc2cc([N+](=O)[O-])oc2c1 + [H] (hydrogen atom)	4.961
C-H	O=Cc1c[c]c2cc([N+](=O)[O-])oc2c1 + [H] (hydrogen atom)	4.955
C-H	O=Cc1ccc2[c]c([N+](=O)[O-])oc2c1 + [H] (hydrogen atom)	5.309
C-H	O=Cc1[c]c2oc([N+](=O)[O-])cc2cc1 + [H] (hydrogen atom)	5.054
C-N	O=Cc1ccc2c[c]oc2c1 + O=[N+][O-]	3.183

CC(C)C1CCN(CO)CC1

bond	radicals formed	bond dissociation enthalpy (eV)
C-C	[CH3] (methyl radical) + C[CH]C1CCN(CO)CC1	3.771
C-C	C[CH]C (isopropyl radical) + OCN1CC[CH]CC1	3.719
C-N	CC(C)C1CC[N]CC1 + [CH2]O	3.561
C-O	[CH2]N1CCC(C(C)C)CC1 + [OH] (hydroxyl radical)	3.901
C-H	[CH2]C(C)C1CCN(CO)CC1 + [H] (hydrogen atom)	4.386
C-H	C[C](C)C1CCN(CO)CC1 + [H] (hydrogen atom)	4.177
C-H	CC(C)[C]1CCN(CO)CC1 + [H] (hydrogen atom)	4.205
C-H	CC(C)C1[CH]CN(CO)CC1 + [H] (hydrogen atom)	4.332
C-H	CC(C)C1C[CH]N(CO)CC1 + [H] (hydrogen atom)	3.950
C-H	CC(C)C1CCN([CH]O)CC1 + [H] (hydrogen atom)	4.058
O-H	CC(C)C1CCN(C[O])CC1 + [H] (hydrogen atom)	4.529

ONc1nc(Cl)c(F)nc1C#COC(F)(F)F

bond	radicals formed	bond dissociation enthalpy (eV)
N-O	[OH] (hydroxyl radical) + [NH]c1nc(Cl)c(F)nc1C#COC(F)(F)F	2.179
C-N	[NH]O + Fc1nc(C#COC(F)(F)F)[c]nc1Cl	3.714
C-Cl	ONc1n[c]c(F)nc1C#COC(F)(F)F + [Cl] (chlorine atom)	3.998
C-F	ONc1nc(Cl)[c]nc1C#COC(F)(F)F + [F] (fluorine atom)	5.382
C-C	ONc1[c]nc(F)c(Cl)n1 + [C]#COC(F)(F)F	5.732
C-O	[C]#Cc1nc(F)c(Cl)nc1NO + [O]C(F)(F)F	4.693
C-O	[O]C#Cc1nc(F)c(Cl)nc1NO + F[C](F)F	2.139
C-F	ONc1nc(Cl)c(F)nc1C#CO[C](F)F + [F] (fluorine atom)	5.534
O-H	[O]Nc1nc(Cl)c(F)nc1C#COC(F)(F)F + [H] (hydrogen atom)	3.257
N-H	O[N]c1nc(Cl)c(F)nc1C#COC(F)(F)F + [H] (hydrogen atom)	3.306

C=Cc1cc(CC)ccc1O

bond	radicals formed	bond dissociation enthalpy (eV)
C-C	[CH]=C (vinyl radical) + CCc1c[c]c(O)cc1	5.029
C-C	C=Cc1c[c]ccc1O + [CH2]C (ethyl radical)	4.456
C-C	[CH2]c1ccc(O)c(C=C)c1 + [CH3] (methyl radical)	3.340
C-O	C=Cc1[c]ccc(CC)c1 + [OH] (hydroxyl radical)	4.789
C-H	[CH]=Cc1cc(CC)ccc1O + [H] (hydrogen atom)	4.664
C-H	C=[C]c1cc(CC)ccc1O + [H] (hydrogen atom)	4.365
C-H	C=Cc1[c]c(CC)ccc1O + [H] (hydrogen atom)	4.860
C-H	C=Cc1cc([CH]C)ccc1O + [H] (hydrogen atom)	3.775
C-H	[CH2]Cc1ccc(O)c(C=C)c1 + [H] (hydrogen atom)	4.406
C-H	C=Cc1cc(CC)[c]cc1O + [H] (hydrogen atom)	4.883
C-H	C=Cc1cc(CC)c[c]c1O + [H] (hydrogen atom)	4.905
O-H	C=Cc1cc(CC)ccc1[O] + [H] (hydrogen atom)	3.615

CC(C)(C)C=S

bond	radicals formed	bond dissociation enthalpy (eV)
C-C	[CH3] (methyl radical) + C[C](C)C=S	2.824
C-C	C[C](C)C (tert-butyl radical) + [CH]=S	3.589
C-H	[CH2]C(C)(C)C=S + [H] (hydrogen atom)	4.394
C-H	CC(C)(C)[C]=S + [H] (hydrogen atom)	3.972

CN(C)c1ccc2cccc(C=O)c2c1

bond	radicals formed	bond dissociation enthalpy (eV)
C-N	[CH3] (methyl radical) + C[N]c1ccc2cccc(C=O)c2c1	3.033
C-N	C[N]C + O=Cc1cccc2cc[c]cc12	4.174
C-C	CN(C)c1ccc2ccc[c]c2c1 + [CH]=O (formyl radical)	4.321
C-H	[CH2]N(C)c1ccc2cccc(C=O)c2c1 + [H] (hydrogen atom)	3.892
C-H	CN(C)c1[c]cc2cccc(C=O)c2c1 + [H] (hydrogen atom)	4.806
C-H	CN(C)c1c[c]c2cccc(C=O)c2c1 + [H] (hydrogen atom)	4.890
C-H	CN(C)c1ccc2[c]ccc(C=O)c2c1 + [H] (hydrogen atom)	4.888
C-H	CN(C)c1ccc2c[c]cc(C=O)c2c1 + [H] (hydrogen atom)	4.920
C-H	CN(C)c1ccc2cc[c]c(C=O)c2c1 + [H] (hydrogen atom)	4.896
C-H	CN(C)c1ccc2cccc([C]=O)c2c1 + [H] (hydrogen atom)	3.909
C-H	CN(C)c1[c]c2c(C=O)cccc2cc1 + [H] (hydrogen atom)	4.823

CC(=O)Nc1cc(=O)c2ccccc2o1

bond	radicals formed	bond dissociation enthalpy (eV)
C-C	[CH3] (methyl radical) + O=[C]Nc1cc(=O)c2ccccc2o1	3.873
C-N	C[C]=O (acetyl radical) + [NH]c1cc(=O)c2ccccc2o1	3.458
C-N	CC([NH])=O + O=c1c[c]oc2ccccc12	4.875
C-H	[CH2]C(=O)Nc1cc(=O)c2ccccc2o1 + [H] (hydrogen atom)	4.247
N-H	CC(=O)[N]c1cc(=O)c2ccccc2o1 + [H] (hydrogen atom)	4.142
C-H	CC(=O)Nc1[c]c(=O)c2ccccc2o1 + [H] (hydrogen atom)	5.067
C-H	CC(=O)Nc1cc(=O)c2[c]cccc2o1 + [H] (hydrogen atom)	5.011
C-H	CC(=O)Nc1cc(=O)c2c[c]ccc2o1 + [H] (hydrogen atom)	4.924
C-H	CC(=O)Nc1cc(=O)c2cc[c]cc2o1 + [H] (hydrogen atom)	4.906
C-H	CC(=O)Nc1cc(=O)c2ccc[c]c2o1 + [H] (hydrogen atom)	4.985

O=C(C=CC(O)S)c1ccco1

bond	radicals formed	bond dissociation enthalpy (eV)
C-C	O=[C]c1ccco1 + [CH]=CC(O)S	4.286
C-C	[CH]=CC(=O)c1ccco1 + O[CH]S	4.184
C-O	O=C(C=C[CH]S)c1ccco1 + [OH] (hydroxyl radical)	3.213
C-S	O=C(C=C[CH]O)c1ccco1 + [SH] (sulfanyl radical)	1.870
C-C	O=[C]C=CC(O)S + [c]1ccco1	4.609
C-H	O=C([C]=CC(O)S)c1ccco1 + [H] (hydrogen atom)	4.720
C-H	O=C(C=[C]C(O)S)c1ccco1 + [H] (hydrogen atom)	4.643
C-H	O=C(C=C[C](O)S)c1ccco1 + [H] (hydrogen atom)	2.762
O-H	[O]C(S)C=CC(=O)c1ccco1 + [H] (hydrogen atom)	4.534
S-H	O=C(C=CC(O)[S])c1ccco1 + [H] (hydrogen atom)	3.804
C-H	O=C(C=CC(O)S)c1[c]cco1 + [H] (hydrogen atom)	5.205
C-H	O=C(C=CC(O)S)c1c[c]co1 + [H] (hydrogen atom)	5.222
C-H	O=C(C=CC(O)S)c1cc[c]o1 + [H] (hydrogen atom)	5.162